Computed proton affinities (isolated molecules, 298.15 K, ±0.5 kcal/mol)

C=CC(C)=O

ion formed: atom | proton affinity (kcal/mol)
C=CC(C)=[OH+]: O | 198.0

NC(=O)c1cccc(CCBr)c1

NC(=[OH+])c1cccc(CCBr)c1: O | 215.3

CN(C)CCOC=O

C[NH+](C)CCOC=O: N | 231.9

C=CC=C(C=O)c1ccc(C#N)cc1

C=CC=C(C=[OH+])c1ccc(C#N)cc1: O | 201.3
C=CC=C(C=O)c1ccc(C#[NH+])cc1: N | 196.6

CC(=O)Oc1cccc(C(=O)NCC(F)(F)F)c1

CC(=O)Oc1cccc(C(=[OH+])NCC(F)(F)F)c1: O | 211.3
CC(=[OH+])Oc1cccc(C(=O)NCC(F)(F)F)c1: O | 197.6

Cn1nnc(C(F)F)n1

Cn1n[nH+]c(C(F)F)n1: N | 201.4
Cn1nnc(C(F)F)[nH+]1: N | 186.5
Cn1nc(C(F)F)n[nH+]1: N | 185.7

COCCC(OC)(OC)c1ccc(C)cc1

COCCC(OC)([OH+]C)c1ccc(C)cc1: O | 218.2

C=Cc1cccc(OC(C)=O)c1

C=Cc1cccc(OC(C)=[OH+])c1: O | 201.2
C=Cc1cccc([OH+]C(C)=O)c1: O | 182.4

CC(=O)NCC=CC(=O)CS(C)(=O)=O

CC(=[OH+])NCC=CC(=O)CS(C)(=O)=O: O | 221.4
CC(=O)NCC=CC(=[OH+])CS(C)(=O)=O: O | 207.9